## Reaction energies, calculated (isolated molecules, 298.15 K, ±0.03 eV)

reaction,ΔH (eV)
C=CC1CC(SC)C1C + hydrogen chloride (Cl) = CSC1CC(C(C)Cl)C1C,-0.787
C=CC1CC(SC)C1C + methane (C) = ethylene (C=C) + CSC1CC(C)C1C,0.238